Reaction thermochemistry, computed (isolated molecules, 298.15 K, ±0.03 eV):

reaction	type	ΔH (eV)	Gibbs energy of reaction (eV)
COS(=O)(=O)OC[SiH3] + chlorine, ClCl → COS(=O)(=O)OC([SiH3])Cl + hydrogen chloride, Cl	chlorination of a saturated carbon	-1.221	-1.177
COS(=O)(=O)OC[SiH3] + chlorine, ClCl → O=S(=O)(OC[SiH3])OCCl + hydrogen chloride, Cl	chlorination of a saturated carbon	-1.206	-1.158
COS(=O)(=O)OC[SiH3] + water, O → methanol, CO + O=S(=O)(O)OC[SiH3]	hydrolysis of the sulfonate or sulfate	0.244	0.189
COS(=O)(=O)OC[SiH3] + water, O → COS(=O)(=O)O + OC[SiH3]	hydrolysis of the sulfonate or sulfate	0.255	0.191
O=S(=O)(O)Cc1ccc(Cl)cc1 + chlorine, ClCl → O=S(=O)(O)Cc1ccc(Cl)cc1Cl + hydrogen chloride, Cl	chlorination of the aromatic ring	-1.207	-1.176
O=S(=O)(O)Cc1ccc(Cl)cc1 + chlorine, ClCl → O=S(=O)(O)C(Cl)c1ccc(Cl)cc1 + hydrogen chloride, Cl	chlorination of a saturated carbon	-1.022	-0.988
O=S(=O)(O)Cc1ccc(Cl)cc1 + nitric acid, O[N+](=O)[O-] → O=[N+]([O-])c1cc(Cl)ccc1CS(=O)(=O)O + water, O	nitration of the aromatic ring with nitric acid	-1.135	-1.035
O=S(=O)(O)Cc1ccc(Cl)cc1 + nitric acid, O[N+](=O)[O-] → O=[N+]([O-])c1cc(CS(=O)(=O)O)ccc1Cl + water, O	nitration of the aromatic ring with nitric acid	-0.961	-0.895
O=S(=O)(O)Cc1ccc(Cl)cc1 + chlorine, ClCl → O=S(=O)(O)Cc1ccc(Cl)c(Cl)c1 + hydrogen chloride, Cl	chlorination of the aromatic ring	-1.154	-1.122
O=S(=O)(O)Cc1ccc(Cl)cc1 + methane, C → CS(=O)(=O)O + Cc1ccc(Cl)cc1	exchange of groups with methane	0.125	-0.007
C#CC1CCN(Cc2ccccc2)C1 + methane, C → acetylene, C#C + CC1CCN(Cc2ccccc2)C1	exchange of groups with methane	0.292	0.292
C#CC1CCN(Cc2ccccc2)C1 + methane, C → C#CC1CCN(C)C1 + toluene, Cc1ccccc1	exchange of groups with methane	0.187	0.051
C#CC1CCN(Cc2ccccc2)C1 + chlorine, ClCl → C#CC1CCN(C(Cl)c2ccccc2)C1 + hydrogen chloride, Cl	chlorination of a saturated carbon	-1.468	-1.425
C#CC1CCN(Cc2ccccc2)C1 + hydrogen, [H][H] → C=CC1CCN(Cc2ccccc2)C1	hydrogenation of the C#C bond to C=C	-1.751	-1.365
C#CC1CCN(Cc2ccccc2)C1 + nitric acid, O[N+](=O)[O-] → C#CC1CCN(Cc2ccccc2[N+](=O)[O-])C1 + water, O	nitration of the aromatic ring with nitric acid	-1.252	-1.170
C#CC1CCN(Cc2ccccc2)C1 + chlorine, ClCl → C#CC1(Cl)CCN(Cc2ccccc2)C1 + hydrogen chloride, Cl	chlorination of a saturated carbon	-1.183	-1.143
C#CC1CCN(Cc2ccccc2)C1 + chlorine, ClCl → C#CC1CCN(Cc2ccccc2Cl)C1 + hydrogen chloride, Cl	chlorination of the aromatic ring	-1.259	-1.227
C#CC1CCN(Cc2ccccc2)C1 + nitric acid, O[N+](=O)[O-] → C#CC1CCN(Cc2cccc([N+](=O)[O-])c2)C1 + water, O	nitration of the aromatic ring with nitric acid	-1.339	-1.266
CCNS(=O)(=O)c1cccc(OC)c1 + chlorine, ClCl → CCNS(=O)(=O)c1cccc(OC)c1Cl + hydrogen chloride, Cl	chlorination of the aromatic ring	-1.069	-1.034
CCNS(=O)(=O)c1cccc(OC)c1 + chlorine, ClCl → COc1cccc(S(=O)(=O)NC(C)Cl)c1 + hydrogen chloride, Cl	chlorination of a saturated carbon	-1.407	-1.353
CCNS(=O)(=O)c1cccc(OC)c1 + chlorine, ClCl → CCNS(=O)(=O)c1cc(Cl)cc(OC)c1 + hydrogen chloride, Cl	chlorination of the aromatic ring	-1.237	-1.212
CCNS(=O)(=O)c1cccc(OC)c1 + nitric acid, O[N+](=O)[O-] → CCNS(=O)(=O)c1ccc([N+](=O)[O-])c(OC)c1 + water, O	nitration of the aromatic ring with nitric acid	-1.006	-0.950
CCNS(=O)(=O)c1cccc(OC)c1 + chlorine, ClCl → CCNS(=O)(=O)c1cccc(OCCl)c1 + hydrogen chloride, Cl	chlorination of a saturated carbon	-1.260	-1.232
CCNS(=O)(=O)c1cccc(OC)c1 + nitric acid, O[N+](=O)[O-] → CCNS(=O)(=O)c1cccc(OC)c1[N+](=O)[O-] + water, O	nitration of the aromatic ring with nitric acid	-0.947	-0.874
CCNS(=O)(=O)c1cccc(OC)c1 + methane, C → ethane, CC + CNS(=O)(=O)c1cccc(OC)c1	exchange of groups with methane	0.199	0.158
CN(C)C1(C=O)CCCCN1 + methane, C → formaldehyde, C=O + CN(C)C1(C)CCCCN1	exchange of groups with methane	0.462	0.425
CN(C)C1(C=O)CCCCN1 + chlorine, ClCl → CN(C)C1(C=O)CCCC(Cl)N1 + hydrogen chloride, Cl	chlorination of a saturated carbon	-1.341	-1.322
CN(C)C1(C=O)CCCCN1 + hydrogen cyanide, C#N → CN(C)C1(C(O)C#N)CCCCN1	addition of hydrogen cyanide to the carbonyl group	-0.520	-0.019
CN(C)C1(C=O)CCCCN1 + hydroxylamine, NO → CN(C)C1(C=NO)CCCCN1 + water, O	oxime formation	-0.529	-0.452
CN(C)C1(C=O)CCCCN1 + hydrogen, [H][H] → CN(C)C1(CO)CCCCN1	hydrogenation of the C=O bond	-0.781	-0.380
CN(C)C1(C=O)CCCCN1 + hydrogen peroxide, OO → CN(C)C1(C(=O)O)CCCCN1 + water, O	oxidation of the C(=O)-H group with hydrogen peroxide	-3.763	-3.666
CN(C)C1(C=O)CCCCN1 + methylamine, CN → CN=CC1(N(C)C)CCCCN1 + water, O	imine formation with methylamine	-0.200	-0.145
CN(C)C1(C=O)CCCCN1 + water, O → CN(C)C1(C(O)O)CCCCN1	hydration of the carbonyl group	-0.269	0.272
N#Cc1ccc(S)nn1 + methane, C → hydrogen cyanide, C#N + Cc1ccc(S)nn1	exchange of groups with methane	0.108	0.062
N#Cc1ccc(S)nn1 + nitric acid, O[N+](=O)[O-] → N#Cc1nnc(S)cc1[N+](=O)[O-] + water, O	nitration of the aromatic ring with nitric acid	-0.828	-0.770
N#Cc1ccc(S)nn1 + chlorine, ClCl → N#Cc1nnc(S)cc1Cl + hydrogen chloride, Cl	chlorination of the aromatic ring	-1.145	-1.123
N#Cc1ccc(S)nn1 + water, O → NC(=O)c1ccc(S)nn1	addition of water to the C≡N bond	-1.143	-0.650
N#Cc1ccc(S)nn1 + nitric acid, O[N+](=O)[O-] → N#Cc1cc([N+](=O)[O-])c(S)nn1 + water, O	nitration of the aromatic ring with nitric acid	-0.962	-0.887
N#Cc1ccc(S)nn1 + chlorine, ClCl → N#Cc1cc(Cl)c(S)nn1 + hydrogen chloride, Cl	chlorination of the aromatic ring	-1.188	-1.160
CCN[N+](=O)[O-] + chlorine, ClCl → CC(Cl)N[N+](=O)[O-] + hydrogen chloride, Cl	chlorination of a saturated carbon	-1.331	-1.307
CCN[N+](=O)[O-] + methane, C → ethane, CC + CN[N+](=O)[O-]	exchange of groups with methane	0.203	0.162
CCN[N+](=O)[O-] + chlorine, ClCl → O=[N+]([O-])NCCCl + hydrogen chloride, Cl	chlorination of a saturated carbon	-1.223	-1.202
C=COB(O)N1CC1 + hydrogen bromide, Br → CC(Br)OB(O)N1CC1	addition of hydrogen bromide to the C=C bond	-0.767	-0.290
C=COB(O)N1CC1 + chlorine, ClCl → C=COB(O)N1CC1Cl + hydrogen chloride, Cl	chlorination of a saturated carbon	-1.328	-1.305
C=COB(O)N1CC1 + hydrogen bromide, Br → OB(OCCBr)N1CC1	addition of hydrogen bromide to the C=C bond	-0.575	-0.104
C=COB(O)N1CC1 + hydrogen chloride, Cl → CC(Cl)OB(O)N1CC1	addition of hydrogen chloride to the C=C bond	-0.709	-0.236
C=COB(O)N1CC1 + 1,3-butadiene, C=CC=C → OB(OC1CC=CCC1)N1CC1	Diels-Alder reaction with 1,3-butadiene	-1.604	-0.964
C=COB(O)N1CC1 + hydrogen, [H][H] → CCOB(O)N1CC1	hydrogenation of the C=C bond	-1.114	-0.753
C=COB(O)N1CC1 + water, O → OCCOB(O)N1CC1	addition of water to the C=C bond	-0.292	0.189
C=COB(O)N1CC1 + hydrogen chloride, Cl → OB(OCCCl)N1CC1	addition of hydrogen chloride to the C=C bond	-0.393	0.046